Relaxed molecules: calculated positions (Å); atoms in the order of the SMILES, hydrogens last

# C=C(/C=C/C)NC(C)=O

C1: at (-1.922, -0.199, -1.436)
C2: at (-0.831, 0.038, -0.690)
C3: at (-0.478, 1.408, -0.314)
C4: at (0.446, 1.794, 0.574)
C5: at (0.733, 3.223, 0.902)
N6: at (0.036, -0.958, -0.214)
C7: at (-0.142, -2.317, -0.243)
C8: at (0.981, -3.091, 0.408)
O9: at (-1.120, -2.863, -0.711)
H10: at (-2.518, 0.648, -1.741)
H11: at (-2.224, -1.192, -1.718)
H12: at (-1.060, 2.170, -0.820)
H13: at (1.023, 1.058, 1.123)
H14: at (0.568, 3.420, 1.962)
H15: at (1.772, 3.474, 0.689)
H16: at (0.095, 3.892, 0.326)
H17: at (0.906, -0.634, 0.166)
H18: at (0.994, -4.095, -0.003)
H19: at (0.788, -3.159, 1.479)
H20: at (1.951, -2.620, 0.261)

Bonds of each atom but hydrogen, with their lengths:
C1: C2 1.343, H10 1.080, H11 1.076
C2: C1 1.343, C3 1.464, N6 1.404
C3: C2 1.464, C4 1.338, H12 1.084
C4: C3 1.338, C5 1.494, H13 1.084
C5: C4 1.494, H14 1.091, H15 1.090, H16 1.089
N6: C2 1.404, C7 1.371, H17 1.003
C7: N6 1.371, C8 1.511, O9 1.214
C8: C7 1.511, H18 1.085, H19 1.090, H20 1.088
O9: C7 1.214

Angles: C1–C2–C3 120°, C1–C2–N6 124°, C3–C2–N6 115°, C2–C3–C4 127°, C3–C4–C5 124°, C2–N6–C7 128°, N6–C7–C8 114°, N6–C7–O9 124°, C8–C7–O9 122°

C3=C4 E: C2 and C5 on opposite sides

# COC(=O)c1ccc(C(C)(C)C)cc1

C1: at (-2.298, -1.104, -4.854)
O2: at (-1.499, -0.992, -3.674)
C3: at (-1.994, -0.151, -2.749)
O4: at (-3.024, 0.461, -2.901)
C5: at (-1.137, -0.067, -1.541)
C6: at (-1.542, 0.772, -0.503)
C7: at (-0.771, 0.878, 0.642)
C8: at (0.420, 0.157, 0.792)
C9: at (1.232, 0.302, 2.074)
C10: at (2.508, -0.533, 2.048)
C11: at (1.623, 1.772, 2.266)
C12: at (0.380, -0.156, 3.264)
C13: at (0.809, -0.679, -0.256)
C14: at (0.041, -0.793, -1.410)
H15: at (-2.384, -0.138, -5.346)
H16: at (-1.780, -1.814, -5.489)
H17: at (-3.292, -1.465, -4.604)
H18: at (-2.459, 1.331, -0.613)
H19: at (-1.105, 1.536, 1.434)
H20: at (3.167, -0.232, 1.232)
H21: at (3.050, -0.393, 2.984)
H22: at (2.292, -1.597, 1.944)
H23: at (2.194, 1.887, 3.188)
H24: at (2.238, 2.118, 1.435)
H25: at (0.747, 2.417, 2.329)
H26: at (0.095, -1.203, 3.154)
H27: at (0.946, -0.048, 4.190)
H28: at (-0.531, 0.434, 3.354)
H29: at (1.718, -1.254, -0.183)
H30: at (0.359, -1.445, -2.210)

Bonds of each atom but hydrogen, with their lengths:
C1: O2 1.429, H15 1.087, H16 1.084, H17 1.087
O2: C1 1.429, C3 1.345
C3: O2 1.345, O4 1.208, C5 1.483
O4: C3 1.208
C5: C3 1.483, C6 1.395, C14 1.390
C6: C5 1.395, C7 1.384, H18 1.080
C7: C6 1.384, C8 1.400, H19 1.082
C8: C7 1.400, C9 1.524, C13 1.396
C9: C8 1.524, C10 1.525, C11 1.533, C12 1.534
C10: C9 1.525, H20 1.091, H21 1.091, H22 1.091
C11: C9 1.533, H23 1.091, H24 1.090, H25 1.090
C12: C9 1.534, H26 1.091, H27 1.091, H28 1.089
C13: C8 1.396, C14 1.391, H29 1.078
C14: C5 1.390, C13 1.391, H30 1.080

Angles: C1–O2–C3 114°, O2–C3–O4 123°, O2–C3–C5 113°, O4–C3–C5 125°, C3–C5–C6 118°, C3–C5–C14 122°, C6–C5–C14 119°, C5–C6–C7 120°, C6–C7–C8 122°, C7–C8–C9 120°, C7–C8–C13 118°, C9–C8–C13 123°, C8–C9–C10 112°, C8–C9–C11 109°, C8–C9–C12 109°, C10–C9–C11 108°, C10–C9–C12 108°, C11–C9–C12 109°, C8–C13–C14 121°, C5–C14–C13 120°

# C#C[C@H]1CCC=C[C@@H]1c1ccc(OC)cc1

C1: at (2.923, 1.292, 1.310)
C2: at (1.955, 0.623, 1.573)
C3: at (0.768, -0.154, 1.925)
C4: at (0.555, -0.185, 3.441)
C5: at (-0.577, -1.138, 3.798)
C6: at (-1.773, -0.920, 2.920)
C7: at (-1.732, -0.219, 1.786)
C8: at (-0.485, 0.403, 1.214)
C9: at (-0.396, 0.199, -0.280)
C10: at (-0.657, -1.051, -0.850)
C11: at (-0.534, -1.258, -2.212)
C12: at (-0.146, -0.207, -3.045)
O13: at (-0.053, -0.506, -4.370)
C14: at (0.332, 0.545, -5.233)
C15: at (0.115, 1.045, -2.500)
C16: at (-0.012, 1.232, -1.123)
H17: at (3.780, 1.871, 1.071)
H18: at (0.915, -1.182, 1.575)
H19: at (1.480, -0.478, 3.936)
H20: at (0.312, 0.826, 3.777)
H21: at (-0.239, -2.175, 3.707)
H22: at (-0.861, -1.005, 4.844)
H23: at (-2.715, -1.353, 3.236)
H24: at (-2.640, -0.085, 1.208)
H25: at (-0.513, 1.482, 1.399)
H26: at (-0.967, -1.873, -0.215)
H27: at (-0.738, -2.222, -2.655)
H28: at (0.352, 0.122, -6.232)
H29: at (-0.386, 1.366, -5.200)
H30: at (1.324, 0.922, -4.978)
H31: at (0.414, 1.875, -3.121)
H32: at (0.203, 2.207, -0.705)

Bonds of each atom but hydrogen, with their lengths:
C1: C2 1.206, H17 1.062
C2: C1 1.206, C3 1.462
C3: C2 1.462, C4 1.531, C8 1.545, H18 1.096
C4: C3 1.531, C5 1.522, H19 1.089, H20 1.093
C5: C4 1.522, C6 1.500, H21 1.094, H22 1.092
C6: C5 1.500, C7 1.334, H23 1.084
C7: C6 1.334, C8 1.506, H24 1.085
C8: C3 1.545, C7 1.506, C9 1.510, H25 1.095
C9: C8 1.510, C10 1.398, C16 1.388
C10: C9 1.398, C11 1.383, H26 1.084
C11: C10 1.383, C12 1.396, H27 1.080
C12: C11 1.396, O13 1.361, C15 1.390
O13: C12 1.361, C14 1.413
C14: O13 1.413, H28 1.085, H29 1.091, H30 1.091
C15: C12 1.390, C16 1.395, H31 1.079
C16: C9 1.388, C15 1.395, H32 1.082

Angles: C1–C2–C3 178°, C2–C3–C4 111°, C2–C3–C8 111°, C4–C3–C8 110°, C3–C4–C5 110°, C4–C5–C6 111°, C5–C6–C7 123°, C6–C7–C8 124°, C3–C8–C7 110°, C3–C8–C9 111°, C7–C8–C9 112°, C8–C9–C10 121°, C8–C9–C16 121°, C10–C9–C16 118°, C9–C10–C11 121°, C10–C11–C12 120°, C11–C12–O13 116°, C11–C12–C15 120°, O13–C12–C15 125°, C12–O13–C14 117°, C12–C15–C16 119°, C9–C16–C15 122°